Computed enthalpies of isomers of C6H7NOS (gas phase, 298.15 K, ±0.018 eV)

isomer: relative enthalpy (eV)
OCc1ccc(S)nc1: 0.374
CSc1ccc(O)nc1: 0.000
COc1ccc(S)cn1: 0.436